## Computed electron affinities of radicals (gas phase, 298.15 K, machine-learned potential, ±2 kJ/mol)

| radical | anion | electron affinity (kJ/mol) |
| --- | --- | --- |
| CN(C)C1[C](N)C(=O)NC1=O | CN(C)C1C(=O)NC(=O)[C-]1N | 148 |
| CN(C)[C]1C(=O)NC(=O)C1N | CN(C)[C-]1C(=O)NC(=O)C1N | 149 |
| CN(C)C1C(=O)NC(=O)C1[NH] | CN(C)C1C(=O)NC(=O)C1[NH-] | 163 |
| C[C]1CC(=O)NC1=O | C[C-]1CC(=O)NC1=O | 184 |
| CC(C)[C]1CC(=O)NC1=O | CC(C)[C-]1CC(=O)NC1=O | 191 |
| CC(C)(C)C1[C](C2CC2)C(=O)NC1=O | CC(C)(C)C1C(=O)NC(=O)[C-]1C1CC1 | 191 |
| CC(C)(C)[C]1CC(=O)NC1=O | CC(C)(C)[C-]1CC(=O)NC1=O | 194 |
| CC(C)(C)[C]1C(=O)NC(=O)C1C1CC1 | CC(C)(C)[C-]1C(=O)NC(=O)C1C1CC1 | 200 |
| CC1[CH]C(=O)NC1=O | CC1[CH-]C(=O)NC1=O | 207 |
| CC(C)C1[CH]C(=O)NC1=O | CC(C)C1[CH-]C(=O)NC1=O | 211 |
| CC[C]1C(=O)NC(=O)C1C(N)=O | CC[C-]1C(=O)NC(=O)C1C(N)=O | 211 |
| CC(C)(C)C1[CH]C(=O)NC1=O | CC(C)(C)C1[CH-]C(=O)NC1=O | 213 |
| [CH2]C(=O)NC1C(=O)NC(=O)C1S | [CH2-]C(=O)NC1C(=O)NC(=O)C1S | 217 |
| CC(=O)N[C]1C(=O)NC(=O)C1S | CC(=O)N[C-]1C(=O)NC(=O)C1S | 219 |
| CC[C]1C(=O)NC(=O)C1C(F)F | CC[C-]1C(=O)NC(=O)C1C(F)F | 220 |
| CC(=O)O[C]1C(=O)NC(=O)C1CF | CC(=O)O[C-]1C(=O)NC(=O)C1CF | 224 |
| CC(=O)CC1[CH]C(=O)NC1=O | CC(=O)CC1[CH-]C(=O)NC1=O | 224 |
| CC(=O)C[C]1CC(=O)NC1=O | CC(=O)C[C-]1CC(=O)NC1=O | 229 |
| CC(=O)[CH]C1CC(=O)NC1=O | CC(=O)[CH-]C1CC(=O)NC1=O | 231 |
| [CH2]C(=O)CC1CC(=O)NC1=O | [CH2-]C(=O)CC1CC(=O)NC1=O | 232 |
| CC(=O)NC1[C](S)C(=O)NC1=O | CC(=O)NC1C(=O)NC(=O)[C-]1S | 240 |
| [CH2]C(=O)OC1C(=O)NC(=O)C1CF | [CH2-]C(=O)OC1C(=O)NC(=O)C1CF | 242 |
| CC(=O)O[C]1C(=O)NC(=O)C1c1ccncc1 | CC(=O)O[C-]1C(=O)NC(=O)C1c1ccncc1 | 251 |
| [CH2]C(=O)OC1C(=O)NC(=O)C1c1ccncc1 | [CH2-]C(=O)OC1C(=O)NC(=O)C1c1ccncc1 | 254 |
| [CH2]C(=O)OC1C(=O)NC(=O)C1[N+](=O)[O-] | [CH2-]C(=O)OC1C(=O)NC(=O)C1[N+](=O)[O-] | 273 |
| CCC1[C](C(F)F)C(=O)NC1=O | CCC1C(=O)NC(=O)[C-]1C(F)F | 278 |
| CC(=O)O[C]1C(=O)NC(=O)C1[N+](=O)[O-] | CC(=O)O[C-]1C(=O)NC(=O)C1[N+](=O)[O-] | 281 |
| CC(=O)OC1[C](CF)C(=O)NC1=O | CC(=O)OC1C(=O)NC(=O)[C-]1CF | 285 |
| CCC1[C](C(N)=O)C(=O)NC1=O | CCC1C(=O)NC(=O)[C-]1C(N)=O | 289 |
| CC(=O)OC1[C](c2ccncc2)C(=O)NC1=O | CC(=O)OC1C(=O)NC(=O)[C-]1c1ccncc1 | 293 |
| CC(=O)NC1C(=O)NC(=O)C1[S] | CC(=O)NC1C(=O)NC(=O)C1[S-] | 319 |
| CN(C)C1C(=O)[N]C(=O)C1N | CN(C)C1C(=O)[N-]C(=O)C1N | 332 |
| CCC1C(=O)NC(=O)C1C([NH])=O | CCC1C(=O)NC(=O)C1C([NH-])=O | 332 |
| CC(=O)[N]C1C(=O)NC(=O)C1S | CC(=O)[N-]C1C(=O)NC(=O)C1S | 345 |
| CC1CC(=O)[N]C1=O | CC1CC(=O)[N-]C1=O | 390 |
| CC(C)(C)C1C(=O)[N]C(=O)C1C1CC1 | CC(C)(C)C1C(=O)[N-]C(=O)C1C1CC1 | 391 |
| CC(C)C1CC(=O)[N]C1=O | CC(C)C1CC(=O)[N-]C1=O | 393 |
| CC(C)(C)C1CC(=O)[N]C1=O | CC(C)(C)C1CC(=O)[N-]C1=O | 394 |
| CC(=O)CC1CC(=O)[N]C1=O | CC(=O)CC1CC(=O)[N-]C1=O | 403 |
| CCC1C(=O)[N]C(=O)C1C(F)F | CCC1C(=O)[N-]C(=O)C1C(F)F | 428 |
| CCC1C(=O)[N]C(=O)C1C(N)=O | CCC1C(=O)[N-]C(=O)C1C(N)=O | 429 |
| CC(=O)OC1C(=O)[N]C(=O)C1CF | CC(=O)OC1C(=O)[N-]C(=O)C1CF | 431 |
| CC(=O)OC1C(=O)[N]C(=O)C1c1ccncc1 | CC(=O)OC1C(=O)[N-]C(=O)C1c1ccncc1 | 444 |
| CC(=O)OC1C(=O)[N]C(=O)C1[N+](=O)[O-] | CC(=O)OC1C(=O)[N-]C(=O)C1[N+](=O)[O-] | 475 |